**Bond strengths, calculated (gas phase, 298.15 K, ±0.5 kcal/mol)**

C=Cc1nccc(F)n1:

bond	radicals formed	bond dissociation enthalpy (kcal/mol)
C-F	C=Cc1n[c]ccn1 + fluorine atom, [F]	125.9
C-H	C=Cc1nc[c]c(F)n1 + hydrogen atom, [H]	116.7
C-C	vinyl radical, [CH]=C + Fc1ccn[c]n1	116.1
C-H	C=[C]c1nccc(F)n1 + hydrogen atom, [H]	112.9
C-H	[CH]=Cc1nccc(F)n1 + hydrogen atom, [H]	112.7
C-H	C=Cc1n[c]cc(F)n1 + hydrogen atom, [H]	107.9

CC(=O)ON1CCC(Cl)CC1=O:

bond	radicals formed	bond dissociation enthalpy (kcal/mol)
C-H	CC(=O)ON1C[CH]C(Cl)CC1=O + hydrogen atom, [H]	100.1
C-H	[CH2]C(=O)ON1CCC(Cl)CC1=O + hydrogen atom, [H]	99.8
C-H	CC(=O)ON1CC[C](Cl)CC1=O + hydrogen atom, [H]	97.0
C-C	methyl radical, [CH3] + O=[C]ON1CCC(Cl)CC1=O	96.3
C-H	CC(=O)ON1CCC(Cl)[CH]C1=O + hydrogen atom, [H]	95.3
C-H	CC(=O)ON1[CH]CC(Cl)CC1=O + hydrogen atom, [H]	93.8
C-Cl	CC(=O)ON1CC[CH]CC1=O + chlorine atom, [Cl]	84.7
C-O	acetyl radical, C[C]=O + [O]N1CCC(Cl)CC1=O	73.0
N-O	CC([O])=O + O=C1CC(Cl)CC[N]1	60.9